Enthalpies of isomers of C12H13NO3 (computed, isolated molecules, 298.15 K, from a machine-learned potential, ±1.1 kJ/mol)

isomer	relative enthalpy (kJ/mol)
C=C[C@@H](O/C=C/c1ccc(N)cc1)C(=O)O	0
C=C[C@@H](O/C=C\c1ccc(N)cc1)C(=O)O	1